Effects of one substituent (computed, isolated molecules, 298.15 K, ±2 kJ/mol)

**Bond dissociation enthalpy**

substituent: molecule | product | bond dissociation enthalpy (kJ/mol)
- 4-methylphenyl: Cc1ccc(-c2cc(C(C)C)n[nH]2)cc1 | Cc1ccc(-c2[c]c(C(C)C)n[nH]2)cc1 + [H] | 501
- aminomethyl: CC(C)c1cc(CN)[nH]n1 | CC(C)c1[c]c(CN)[nH]n1 + [H] | 502
- ethynyl: C#Cc1cc(C(C)C)n[nH]1 | C#Cc1[c]c(C(C)C)n[nH]1 + [H] | 505
- acetoxy: CC(=O)Oc1cc(C(C)C)n[nH]1 | CC(=O)Oc1[c]c(C(C)C)n[nH]1 + [H] | 506
- nitro: CC(C)c1cc([N+](=O)[O-])[nH]n1 | CC(C)c1[c]c([N+](=O)[O-])[nH]n1 + [H] | 510

- dimethylamino: CN(C)c1ccc(CF)cc1 | CN(C)c1c[c]c(CF)cc1 + [H] | 469
- 2-hydroxyethyl: OCCc1ccc(CF)cc1 | OCCc1c[c]c(CF)cc1 + [H] | 471
- carbamoyl: NC(=O)c1ccc(CF)cc1 | NC(=O)c1c[c]c(CF)cc1 + [H] | 472
- cyano: N#Cc1ccc(CF)cc1 | N#Cc1c[c]c(CF)cc1 + [H] | 474
- nitro: O=[N+]([O-])c1ccc(CF)cc1 | O=[N+]([O-])c1c[c]c(CF)cc1 + [H] | 474

**Hydrogenation of the C=O bond with [H][H]**

substituent: molecule | product | reaction enthalpy (kJ/mol)
- acetamido: CC(=O)NC(CC=O)COC(C)=O | CC(=O)NC(CCO)COC(C)=O | -88
- methoxy: COC(CC=O)COC(C)=O | COC(CCO)COC(C)=O | -73
- trifluoromethoxy: CC(=O)OCC(CC=O)OC(F)(F)F | CC(=O)OCC(CCO)OC(F)(F)F | -69
- 2-thienyl: CC(=O)OCC(CC=O)c1cccs1 | CC(=O)OCC(CCO)c1cccs1 | -69
- H: CC(=O)OCCCC=O | CC(=O)OCCCCO | -68